## Conformers (calculated, isolated molecules, atoms numbered as in the SMILES, hydrogens last, from a machine-learned potential, ±0.4 kJ/mol)

### N[C@@H](CC(F)F)c1ccc(F)cc1

conformer  shape                                                                     energy above the lowest (kJ/mol)
1          H14-N1-C2-C3 61°; N1-C2-C3-C4 180°; C2-C3-C4-F5 61°; N1-C2-C7-C8 -45°     0.0
2          H14-N1-C2-C3 60°; N1-C2-C3-C4 -77°; C2-C3-C4-F5 -59°; N1-C2-C7-C8 144°    2.4
3          H14-N1-C2-C3 180°; N1-C2-C3-C4 -177°; C2-C3-C4-F5 177°; N1-C2-C7-C8 125°  4.7
4          H14-N1-C2-C3 62°; N1-C2-C3-C4 64°; C2-C3-C4-F5 -162°; N1-C2-C7-C8 156°    8.5
5          H14-N1-C2-C3 179°; N1-C2-C3-C4 -170°; C2-C3-C4-F5 50°; N1-C2-C7-C8 -58°   12.2

### N[C@@H](CC1CC1)[N+](=O)[O-]

conformer  shape                                                                     energy above the lowest (kJ/mol)
1          H10-N1-C2-C3 -177°; N1-C2-C3-C4 58°; C2-C3-C4-C5 -157°; N1-C2-N7-O8 -15°  0.0
2          H10-N1-C2-C3 178°; N1-C2-C3-C4 58°; C2-C3-C4-C5 84°; N1-C2-N7-O8 -11°     0.4
3          H10-N1-C2-C3 -60°; N1-C2-C3-C4 178°; C2-C3-C4-C5 -158°; N1-C2-N7-O8 132°  0.7
4          H10-N1-C2-C3 -61°; N1-C2-C3-C4 -70°; C2-C3-C4-C5 87°; N1-C2-N7-O8 153°    6.3

### N[C@@H](CC1CC1)c1ccc([N+](=O)[O-])cc1

conformer  shape                                                                                           energy above the lowest (kJ/mol)
1          H16-N1-C2-C3 173°; N1-C2-C3-C4 -63°; C2-C3-C4-C5 160°; N1-C2-C7-C8 144°; C9-C10-N11-O12 179°    0.0
2          H16-N1-C2-C3 176°; N1-C2-C3-C4 -178°; C2-C3-C4-C5 150°; N1-C2-C7-C8 141°; C9-C10-N11-O12 -180°  0.7
3          H16-N1-C2-C3 58°; N1-C2-C3-C4 -177°; C2-C3-C4-C5 -157°; N1-C2-C7-C8 -44°; C9-C10-N11-O12 178°   0.8
4          H16-N1-C2-C3 179°; N1-C2-C3-C4 -60°; C2-C3-C4-C5 -77°; N1-C2-C7-C8 146°; C9-C10-N11-O12 -1°     1.6
5          H16-N1-C2-C3 -58°; N1-C2-C3-C4 -176°; C2-C3-C4-C5 150°; N1-C2-C7-C8 129°; C9-C10-N11-O12 -180°  4.7

### N[C@@H](CC1CCC1)[N+](=O)[O-]

conformer  shape                                                                     energy above the lowest (kJ/mol)
1          H11-N1-C2-C3 -60°; N1-C2-C3-C4 179°; C2-C3-C4-C5 64°; N1-C2-N8-O9 -45°    0.0
2          H11-N1-C2-C3 -59°; N1-C2-C3-C4 61°; C2-C3-C4-C5 -179°; N1-C2-N8-O9 165°   1.7
3          H11-N1-C2-C3 179°; N1-C2-C3-C4 -66°; C2-C3-C4-C5 -179°; N1-C2-N8-O9 155°  3.1
4          H11-N1-C2-C3 -60°; N1-C2-C3-C4 179°; C2-C3-C4-C5 71°; N1-C2-N8-O9 136°    4.2
5          H11-N1-C2-C3 -180°; N1-C2-C3-C4 -83°; C2-C3-C4-C5 46°; N1-C2-N8-O9 155°   10.1

### N[C@@H](C[C@@H]1CO1)[C@H]1CO1

conformer  shape                                                                                                   energy above the lowest (kJ/mol)
1          H10-N1-C2-C3 52°; N1-C2-C3-C4 -73°; C2-C3-C4-C5 142°; N1-C2-C7-C8 -28°; hydrogen bond N1-H···O6 2.27 Å  0.0
2          H10-N1-C2-C3 167°; N1-C2-C3-C4 -74°; C2-C3-C4-C5 140°; N1-C2-C7-C8 97°; hydrogen bond N1-H···O6 2.22 Å  0.3
3          H10-N1-C2-C3 -172°; N1-C2-C3-C4 64°; C2-C3-C4-C5 152°; N1-C2-C7-C8 -28°                                 0.4
4          H10-N1-C2-C3 66°; N1-C2-C3-C4 -175°; C2-C3-C4-C5 139°; N1-C2-C7-C8 -31°                                 5.0
5          H10-N1-C2-C3 64°; N1-C2-C3-C4 -175°; C2-C3-C4-C5 -99°; N1-C2-C7-C8 -30°                                 5.9

### N[C@@H](CC=O)C(F)F

conformer  shape                                                                   energy above the lowest (kJ/mol)
1          H9-N1-C2-C3 -178°; N1-C2-C3-C4 -67°; C2-C3-C4-O5 1°; N1-C2-C6-F7 62°    0.0
2          H9-N1-C2-C3 -68°; N1-C2-C3-C4 61°; C2-C3-C4-O5 2°; N1-C2-C6-F7 179°     0.3
3          H9-N1-C2-C3 -66°; N1-C2-C3-C4 -168°; C2-C3-C4-O5 0°; N1-C2-C6-F7 -61°   1.9
4          H9-N1-C2-C3 178°; N1-C2-C3-C4 -58°; C2-C3-C4-O5 143°; N1-C2-C6-F7 -59°  7.4